## Computed bond dissociation enthalpy by substituent (isolated molecules, 298.15 K, ±0.5 kcal/mol)

substituent: molecule, product, bond dissociation enthalpy (kcal/mol)
- ethynyl: C#Cc1nc(C2CC2)c[nH]1, C#Cc1nc(C2CC2)[c][nH]1 + [H], 119.9
- vinyl: C=Cc1nc(C2CC2)c[nH]1, C=Cc1nc(C2CC2)[c][nH]1 + [H], 120.3
- aminomethyl: NCc1nc(C2CC2)c[nH]1, NCc1nc(C2CC2)[c][nH]1 + [H], 120.3
- nitro: O=[N+]([O-])c1nc(C2CC2)c[nH]1, O=[N+]([O-])c1nc(C2CC2)[c][nH]1 + [H], 120.4
- isopropyl: CC(C)c1nc(C2CC2)c[nH]1, CC(C)c1nc(C2CC2)[c][nH]1 + [H], 120.4
- hydroxymethyl: OCc1nc(C2CC2)c[nH]1, OCc1nc(C2CC2)[c][nH]1 + [H], 120.4
- hydroxy: Oc1nc(C2CC2)c[nH]1, Oc1nc(C2CC2)[c][nH]1 + [H], 120.6
- acetoxy: CC(=O)Oc1nc(C2CC2)c[nH]1, CC(=O)Oc1nc(C2CC2)[c][nH]1 + [H], 120.8

- methylthio: CCCC(O)SC, CC[CH]C(O)SC + [H], 98.4
- carbamoyl: CCCC(O)C(N)=O, CC[CH]C(O)C(N)=O + [H], 99.6
- 4-nitrophenyl: CCCC(O)c1ccc([N+](=O)[O-])cc1, CC[CH]C(O)c1ccc([N+](=O)[O-])cc1 + [H], 99.7
- benzyl: CCCC(O)Cc1ccccc1, CC[CH]C(O)Cc1ccccc1 + [H], 99.9
- formyl: CCCC(O)C=O, CC[CH]C(O)C=O + [H], 99.9
- allyl: C=CCC(O)CCC, C=CCC(O)[CH]CC + [H], 100.3
- fluoromethyl: CCCC(O)CF, CC[CH]C(O)CF + [H], 100.4
- methoxymethyl: CCCC(O)COC, CC[CH]C(O)COC + [H], 100.5